## Computed electron affinities of radicals (isolated molecules, 298.15 K, machine-learned potential, ±2 kJ/mol)

radical: anion; electron affinity (kJ/mol)
COC(=O)[C]1CC(N(C)C)CCC1=O: COC(=O)[C-]1CC(N(C)C)CCC1=O; 246.6
COC(=O)C1CC(N(C)C)C[CH]C1=O: COC(=O)C1CC(N(C)C)C[CH-]C1=O; 187.0